**Computed electron affinities of radicals (isolated molecules, 298.15 K, machine-learned potential, ±0.5 kcal/mol)**

radical,anion,electron affinity (kcal/mol)
CCC=CC(=O)O[CH]C(N)=O,CCC=CC(=O)O[CH-]C(N)=O,36.9
CSCCCC[CH]C(=O)O,CSCCCC[CH-]C(=O)O,45.1
[CH2]C(=O)OC=COC(N)C=C,C=CC(N)OC=COC([CH2-])=O,52.3
CS[CH]S(=O)(=O)NCN(C)C,CS[CH-]S(=O)(=O)NCN(C)C,53.3
[O]C1CCN([N+](=O)[O-])CC1,O=[N+]([O-])N1CCC([O-])CC1,60.3
CCC=CC(=O)OCC([NH])=O,CCC=CC(=O)OCC([NH-])=O,70.5
CSCS(=O)(=O)[N]CN(C)C,CSCS(=O)(=O)[N-]CN(C)C,74.9
CSCCCCCC([O])=O,CSCCCCCC(=O)[O-],82.9